## Proton affinities (calculated, gas phase, 298.15 K, machine-learned potential, ±0.02 eV)

### CN(C)C1CNCCO1

ion formed: atom | proton affinity (eV)
C[NH+](C)C1CNCCO1: N | 9.968
CN(C)C1C[NH2+]CCO1: N | 9.690

### CN(C)N1CCOC(Br)C1

CN(C)[NH+]1CCOC(Br)C1: N | 9.691
C[NH+](C)N1CCOC(Br)C1: N | 9.585
CN(C)N1CC[OH+]C(Br)C1: O | 8.187